## Computed reaction thermochemistry (gas phase, 298.15 K, from a machine-learned potential, ±3 kJ/mol)

reaction,type,heat of reaction (kJ/mol),ΔG (kJ/mol)
CC(C)(C)C(=O)CC(=O)[N+](=O)[O-] + O → CC(C)(C)C(O)(O)CC(=O)[N+](=O)[O-],hydration of the carbonyl group,-24.9,26.9
CC(C)(C)C(=O)CC(=O)c1ccc(C#N)cc1 + NO → CC(C)(C)C(=O)CC(=NO)c1ccc(C#N)cc1 + O,oxime formation,-50.0,-44.7
CC(C)C(=O)CC(=O)C(C)C + O → CC(C)C(=O)CC(O)(O)C(C)C,hydration of the carbonyl group,-35.3,16.3
CC(C)C(=O)CC(=O)CO + [H][H] → CC(C)C(O)CC(=O)CO,hydrogenation of the C=O bond,-68.1,-31.9